Bond dissociation enthalpies (computed, gas phase, 298.15 K, ±0.5 kcal/mol)

CC(=O)CCS

bond	radicals formed	bond dissociation enthalpy (kcal/mol)
C-C	[CH3] (methyl radical) + O=[C]CCS	85.6
C-C	C[C]=O (acetyl radical) + [CH2]CS	83.7
C-C	[CH2]C(C)=O + [CH2]S	78.9
C-S	[CH2]CC(C)=O + [SH] (sulfanyl radical)	75.6
C-H	[CH2]C(=O)CCS + [H] (hydrogen atom)	96.5
C-H	CC(=O)[CH]CS + [H] (hydrogen atom)	91.7
C-H	CC(=O)C[CH]S + [H] (hydrogen atom)	95.4
S-H	CC(=O)CC[S] + [H] (hydrogen atom)	87.9

CC(=O)CC[SiH3]

bond	radicals formed	bond dissociation enthalpy (kcal/mol)
C-C	[CH3] (methyl radical) + O=[C]CC[SiH3]	84.5
C-C	C[C]=O (acetyl radical) + [CH2]C[SiH3]	81.5
C-C	[CH2]C(C)=O + [CH2][SiH3]	81.3
C-Si	[CH2]CC(C)=O + [SiH3]	85.7
C-H	[CH2]C(=O)CC[SiH3] + [H] (hydrogen atom)	96.4
C-H	CC(=O)[CH]C[SiH3] + [H] (hydrogen atom)	88.7
C-H	CC(=O)C[CH][SiH3] + [H] (hydrogen atom)	97.9
Si-H	CC(=O)CC[SiH2] + [H] (hydrogen atom)	92.6

CC(=O)NCCCC#N

bond	radicals formed	bond dissociation enthalpy (kcal/mol)
C-C	[CH3] (methyl radical) + N#CCCCN[C]=O	89.1
C-N	C[C]=O (acetyl radical) + N#CCCC[NH]	96.4
C-N	CC([NH])=O + [CH2]CCC#N	97.2
C-C	[CH2]NC(C)=O + [CH2]CC#N	85.9
C-C	[CH2]CNC(C)=O + [CH2]C#N	85.3
C-C	[CH2]CCNC(C)=O + [C]#N	122.4
C-H	[CH2]C(=O)NCCCC#N + [H] (hydrogen atom)	98.7
N-H	CC(=O)[N]CCCC#N + [H] (hydrogen atom)	108.9
C-H	CC(=O)N[CH]CCC#N + [H] (hydrogen atom)	93.5
C-H	CC(=O)NC[CH]CC#N + [H] (hydrogen atom)	100.5
C-H	CC(=O)NCC[CH]C#N + [H] (hydrogen atom)	93.2

CC(=O)NCCCO

bond	radicals formed	bond dissociation enthalpy (kcal/mol)
C-C	[CH3] (methyl radical) + O=[C]NCCCO	86.7
C-N	C[C]=O (acetyl radical) + [NH]CCCO	95.6
C-N	CC([NH])=O + [CH2]CCO	97.2
C-C	[CH2]NC(C)=O + [CH2]CO	84.8
C-C	[CH2]CNC(C)=O + [CH2]O	88.5
C-O	[CH2]CCNC(C)=O + [OH] (hydroxyl radical)	95.4
C-H	[CH2]C(=O)NCCCO + [H] (hydrogen atom)	95.3
N-H	CC(=O)[N]CCCO + [H] (hydrogen atom)	105.1
C-H	CC(=O)N[CH]CCO + [H] (hydrogen atom)	91.9
C-H	CC(=O)NC[CH]CO + [H] (hydrogen atom)	97.6
C-H	CC(=O)NCC[CH]O + [H] (hydrogen atom)	92.0
O-H	CC(=O)NCCC[O] + [H] (hydrogen atom)	105.6

CC(=O)NCCCl

bond	radicals formed	bond dissociation enthalpy (kcal/mol)
C-C	[CH3] (methyl radical) + O=[C]NCCCl	89.2
C-N	C[C]=O (acetyl radical) + [NH]CCCl	97.4
C-N	CC([NH])=O + [CH2]CCl	96.3
C-C	[CH2]NC(C)=O + [CH2]Cl	83.4
C-Cl	[CH2]CNC(C)=O + [Cl] (chlorine atom)	86.4
C-H	[CH2]C(=O)NCCCl + [H] (hydrogen atom)	98.5
N-H	CC(=O)[N]CCCl + [H] (hydrogen atom)	109.5
C-H	CC(=O)N[CH]CCl + [H] (hydrogen atom)	92.7
C-H	CC(=O)NC[CH]Cl + [H] (hydrogen atom)	99.2

CC(=O)NCCON=O

bond	radicals formed	bond dissociation enthalpy (kcal/mol)
C-C	[CH3] (methyl radical) + O=[C]NCCON=O	89.5
C-N	C[C]=O (acetyl radical) + [NH]CCON=O	97.9
C-N	CC([NH])=O + [CH2]CON=O	97.6
C-C	[CH2]NC(C)=O + [CH2]ON=O	82.8
C-O	[CH2]CNC(C)=O + [O]N=O	61.8
N-O	CC(=O)NCC[O] + [N]=O	41.6
C-H	[CH2]C(=O)NCCON=O + [H] (hydrogen atom)	98.6
N-H	CC(=O)[N]CCON=O + [H] (hydrogen atom)	108.9
C-H	CC(=O)N[CH]CON=O + [H] (hydrogen atom)	94.4
C-H	CC(=O)NC[CH]ON=O + [H] (hydrogen atom)	98.2

CC(=O)OCCC(N)=O

bond	radicals formed	bond dissociation enthalpy (kcal/mol)
C-C	[CH3] (methyl radical) + NC(=O)CCO[C]=O	94.7
C-O	C[C]=O (acetyl radical) + NC(=O)CC[O]	99.6
C-O	CC([O])=O + [CH2]CC(N)=O	89.4
C-C	[CH2]OC(C)=O + [CH2]C(N)=O	86.5
C-C	[CH2]COC(C)=O + N[C]=O	88.4
C-N	CC(=O)OCC[C]=O + [NH2] (amino radical)	99.6
C-H	[CH2]C(=O)OCCC(N)=O + [H] (hydrogen atom)	98.6
C-H	CC(=O)O[CH]CC(N)=O + [H] (hydrogen atom)	98.0
C-H	CC(=O)OC[CH]C(N)=O + [H] (hydrogen atom)	95.3
N-H	CC(=O)OCCC([NH])=O + [H] (hydrogen atom)	112.6

CC(=O)OCCC1CO1

bond	radicals formed	bond dissociation enthalpy (kcal/mol)
C-C	[CH3] (methyl radical) + O=[C]OCCC1CO1	94.2
C-O	C[C]=O (acetyl radical) + [O]CCC1CO1	99.9
C-O	CC([O])=O + [CH2]CC1CO1	89.4
C-C	[CH2]OC(C)=O + [CH2]C1CO1	87.4
C-C	[CH2]COC(C)=O + [CH]1CO1	97.2
C-H	[CH2]C(=O)OCCC1CO1 + [H] (hydrogen atom)	98.6
C-H	CC(=O)O[CH]CC1CO1 + [H] (hydrogen atom)	98.7
C-H	CC(=O)OC[CH]C1CO1 + [H] (hydrogen atom)	97.4
C-H	CC(=O)OCC[C]1CO1 + [H] (hydrogen atom)	103.0
C-H	CC(=O)OCCC1[CH]O1 + [H] (hydrogen atom)	103.8